**Electron affinities of radicals, calculated (gas phase, 298.15 K, from a machine-learned potential, ±1.8 kJ/mol)**

radical: anion; electron affinity (kJ/mol)
[CH2]S(=O)CC1CO1: [CH2-]S(=O)CC1CO1; 187.4
[CH2]C(=O)OPC: [CH2-]C(=O)OPC; 202.6